**Electron affinities of radicals (calculated, isolated molecules, 298.15 K, machine-learned potential, ±0.02 eV)**

radical	anion	electron affinity (eV)
COC(=O)[C]1C=CC=CC1=O	COC(=O)[c-]1ccccc1=O	2.723
[C]#Cc1occc1Cc1ccccc1	[C-]#Cc1occc1Cc1ccccc1	3.123
[O]c1ccc(S)s1	[O-]c1ccc(S)s1	2.238